Electron affinities of radicals (computed, gas phase, 298.15 K, ±0.02 eV)

radical,anion,electron affinity (eV)
[CH2]C(=O)OCCC(=O)OC,[CH2-]C(=O)OCCC(=O)OC,1.901
[CH2]C(=O)OCCSC,[CH2-]C(=O)OCCSC,1.973
COC(=O)[CH]COC(C)=O,COC(=O)[CH-]COC(C)=O,2.159
CC(=O)OCB([O])O,CC(=O)OCB([O-])O,3.397